Geometry (calculated, isolated molecules, Å, at the energy minimum):

26
C9H14O3
H 0.8243 -0.9002 -0.8769
H 0.6686 2.1857 -1.0607
C 0.0739 -0.1217 -2.7503
H 1.3982 -1.7659 -3.3219
C 2.1650 0.0141 -2.3088
O -1.4301 0.9638 3.0276
H -0.1811 0.8587 -3.1532
C 0.6224 1.2155 -0.5762
C 1.3477 -0.6820 -3.4171
C 0.8823 0.0339 -1.4356
H -3.5240 -0.5754 2.8177
H -2.5751 -1.0179 4.2475
O 0.2194 2.4307 1.3759
H 1.5475 -0.4061 -4.4494
C -2.7828 -1.2653 3.2105
C 0.3617 1.2325 0.7347
C 0.2822 0.0223 1.6252
H -0.3409 2.2870 2.1517
O -1.5775 -1.1902 2.4340
H -0.8206 -0.7406 -2.7236
H -3.1215 -2.2898 3.1166
H 0.3693 -0.8994 1.0628
H 1.1027 0.0652 2.3474
H 3.0430 -0.4894 -1.9094
C -0.9906 0.0053 2.4313
H 2.4360 1.0292 -2.5999
SMILES: COC(=O)C/C(O)=C\C1CCC1

21
C7H10O4
O -1.9902 -2.2541 1.5931
H 3.8536 0.8213 -1.0157
C -1.8457 -0.1706 0.2321
H -0.5506 2.0505 -0.3000
H 4.0461 2.5942 -1.1186
H -1.0694 -2.7841 -0.2507
C -0.6514 0.1826 0.7255
C -2.0328 -2.7358 0.2400
C 3.3812 1.7578 -1.2992
O 2.2302 1.9983 -0.4819
H 3.0973 1.7105 -2.3472
C 0.0914 1.4009 0.2941
C 1.2898 1.0437 -0.5585
H -3.6484 -1.3296 0.6626
H -2.7033 -3.5710 0.0904
C -2.5715 -1.4115 0.5729
O 1.3897 0.0616 -1.2445
H -0.4851 -1.2936 1.8878
O 0.0439 -0.5111 1.6563
H 0.4329 1.9641 1.1608
H -2.3077 0.4760 -0.4994
SMILES: COC(=O)C/C(O)=C/[C@H]1CO1

21
C7H10O4
H -2.8289 -0.5833 1.9510
O 2.4058 0.2360 0.1113
C -1.1289 0.8740 -0.3184
C -2.2684 -0.8852 1.0711
H -0.3406 1.9413 -1.6666
C -2.2168 -2.3240 0.7986
C 1.3784 0.8661 -0.4504
H 0.2281 1.8169 1.0117
O -1.2339 1.7865 -1.3224
C 3.6110 0.2330 -0.6684
H -2.7359 -3.0143 1.4505
H 4.3472 -0.2730 -0.0560
H 3.9202 1.2514 -0.8861
H 3.4505 -0.3011 -1.6003
H -3.0755 0.2456 -0.6214
H -2.0514 -2.6484 -0.2204
O 1.4396 1.3931 -1.5412
O -1.1046 -1.6561 1.3969
C -2.1820 0.1050 -0.0257
C 0.1668 0.8824 0.4450
H 0.2192 0.0541 1.1414
SMILES: COC(=O)C/C(O)=C\[C@H]1CO1

24
C8H12O4
H -0.5782 1.9485 -0.4673
C -0.6183 1.2266 0.3541
H -1.7905 -1.1413 -0.0914
C 0.4296 -1.8722 -3.2080
O -0.6370 2.3889 2.4125
H -0.0202 -1.8341 -4.1951
H -0.7194 3.4248 4.1397
H 0.6569 2.2904 4.0333
C -0.7266 -1.1849 -0.2756
O -1.4030 -3.2881 -2.6374
O 1.3632 1.8725 1.5495
O 1.3205 -0.0407 -0.3927
C -0.0097 -0.0716 -0.0989
C 0.0564 3.0219 3.5004
H 1.3862 -2.3945 -3.2653
C 0.1522 1.8468 1.4907
C -0.4662 -2.6212 -2.2571
H -0.5851 -3.3206 -0.2552
C -0.1466 -2.4738 -0.7788
H 0.6381 -0.8713 -2.8326
H -1.6571 1.0883 0.6357
H 0.9333 -2.4639 -0.6334
H 0.7000 3.8119 3.1246
H 1.7216 0.6576 0.1481
SMILES: COC(=O)C/C(O)=C/CC(C)=O

24
C8H12O4
H -2.4407 3.0859 -1.5812
H -0.4480 2.4352 1.6442
C 1.3580 -1.4795 0.3697
H -0.0524 -1.5500 1.9118
H 2.0916 0.2135 1.8476
O 1.0716 -2.4365 -0.5054
H -2.6690 2.0182 0.8156
H 1.8063 -3.7860 -1.8072
C -1.5217 2.4989 -1.6114
H -2.4441 0.2694 0.8590
H -0.7581 3.0614 -1.0746
O 1.3908 0.8078 2.1593
C -1.7601 1.1763 -0.9341
C 2.2118 -3.0393 -1.1358
H -1.2211 2.3442 -2.6426
H 2.8553 -3.4961 -0.3892
C 0.1177 -0.9287 1.0262
C -0.6683 1.4442 1.2715
O -1.7449 0.1268 -1.5424
C 0.2647 0.5047 1.4595
H 2.7732 -2.2893 -1.6851
O 2.4907 -1.1293 0.6262
C -1.9810 1.2100 0.5671
H -0.7222 -1.0618 0.3512
SMILES: COC(=O)C/C(O)=C\CC(C)=O

20
C6H10O4
C -0.8880 -1.1338 0.5394
O 0.7278 1.3231 0.9942
H 1.8442 2.2264 -2.6768
C 0.6124 -0.9618 0.4448
H 1.6034 -0.0574 -1.9134
O -1.7032 -0.4907 -0.0668
H -2.7021 -3.1947 2.2058
H -3.0154 -2.6861 0.5225
O -1.2019 -2.1375 1.3735
H 0.7476 2.2042 0.5881
C 1.4563 0.7341 -1.1937
C 1.7694 2.1450 -1.5919
C -2.6071 -2.3908 1.4856
H 2.7170 2.4808 -1.1702
O 0.8032 3.0816 -1.0931
H -0.0537 2.8196 -1.4414
C 0.9743 0.4178 0.0143
H 0.9855 -1.6958 -0.2689
H -3.1223 -1.4990 1.8319
H 1.0524 -1.1850 1.4158
SMILES: COC(=O)C/C(O)=C/CO